One bond to hydrogen stretched or pressed, computed positions (Å) and forces (eV/Å, ±0.009). Atoms in the order of the SMILES, hydrogens last

molecule                  bond    relaxed length (Å)  length (Å)  force on H, away from its neighbour (eV/Å)  energy above the relaxed shape (eV)
C/C(=C\C1CC1)c1ccc(F)cc1  C1–H14  1.092               1.004       3.687                                       0.148
C[C@H]1N[C@@H]1CC(=O)O    C1–H9   1.089               1.198       -2.640                                      0.159

**C/C(=C\C1CC1)c1ccc(F)cc1**

atom  x (Å)   y (Å)   z (Å)   Fx (eV/Å)  Fy (eV/Å)  Fz (eV/Å)
C1    0.653   1.150   -1.436  -0.694     -2.967     -1.630
C2    0.108   0.127   -0.477  -0.007     -0.068     -0.030
C3    -1.184  -0.238  -0.479  -0.017     -0.002     0.005
C4    -2.218  0.270   -1.420  0.011      -0.019     -0.003
C5    -2.649  1.712   -1.369  -0.012     -0.013     -0.002
C6    -3.574  0.632   -0.883  0.005      0.004      0.011
C7    1.059   -0.462  0.494   0.003      0.022      -0.010
C8    0.915   -1.778  0.947   0.019      -0.037     0.028
C9    1.794   -2.326  1.872   -0.008     0.033      -0.024
C10   2.836   -1.545  2.338   -0.016     0.002      -0.002
F11   3.694   -2.070  3.229   0.006      0.000      0.004
C12   3.028   -0.247  1.906   -0.013     -0.014     -0.016
C13   2.139   0.283   0.978   -0.007     -0.001     0.003
H14   0.860   2.012   -0.965  0.767      3.156      1.745
H15   -0.062  1.368   -2.223  -0.013     -0.064     -0.047
H16   1.580   0.797   -1.887  -0.028     -0.065     -0.043
H17   -1.519  -0.956  0.262   -0.006     0.001      0.002
H18   -2.213  -0.180  -2.407  -0.003     0.011      0.012
H19   -2.175  2.336   -0.626  0.005      0.009      0.012
H20   -2.886  2.206   -2.299  -0.005     0.006      -0.011
H21   -4.441  0.397   -1.480  0.000      0.003      -0.001
H22   -3.715  0.545   0.185   0.002      -0.002     -0.014
H23   0.117   -2.391  0.553   0.000      0.003      0.001
H24   1.690   -3.344  2.216   0.002      -0.005     0.005
H25   3.858   0.329   2.288   0.006      0.003      0.008
H26   2.287   1.298   0.640   0.002      0.005      -0.003

**C[C@H]1N[C@@H]1CC(=O)O**

atom  x (Å)   y (Å)   z (Å)   Fx (eV/Å)  Fy (eV/Å)  Fz (eV/Å)
C1    1.925   1.066   0.887   -0.110     2.136      0.903
C2    0.549   0.571   0.554   -0.007     0.113      0.056
N3    -0.113  1.071   -0.668  -0.013     -0.026     0.022
C4    0.331   -0.337  -0.589  0.051      0.027      -0.041
C5    -0.744  -1.393  -0.634  -0.015     -0.048     0.014
C6    -2.040  -1.100  0.110   -0.024     0.017      0.020
O7    -2.642  -1.959  0.696   0.014      0.014      -0.012
O8    -2.505  0.151   0.028   0.015      -0.029     -0.006
H9    1.882   2.172   1.346   0.100      -2.435     -1.015
H10   2.399   0.413   1.619   -0.013     0.101      0.040
H11   2.552   1.087   -0.005  -0.001     0.094      0.022
H12   -0.138  0.492   1.387   -0.002     -0.002     -0.001
H13   0.524   1.628   -1.223  0.016      0.008      -0.004
H14   1.216   -0.582  -1.163  -0.008     0.001      0.003
H15   -0.362  -2.332  -0.240  -0.003     0.018      -0.010
H16   -1.021  -1.567  -1.677  0.006      0.003      0.006
H17   -1.817  0.722   -0.386  -0.006     0.007      0.003